**Vibrations of C#C[C@H]1C[C@H](Cc2ccccc2)CC[C@H]1C#N, C16H17N, calculated (gas phase, harmonic)**

Vibrational wavenumbers, cm⁻¹: 30, 37, 50, 82, 104, 114, 143, 205, 212, 244, 259, 312, 350, 356, 391, 411, 427, 453, 482, 514, 558, 599, 629, 643, 650, 663, 668, 712, 755, 786, 817, 827, 859, 870, 893, 929, 934, 955, 987, 1005, 1014, 1018, 1020, 1050, 1058, 1078, 1092, 1110, 1119, 1140, 1166, 1175, 1199, 1216, 1234, 1244, 1266, 1281, 1313, 1323, 1332, 1337, 1348, 1356, 1368, 1377, 1396, 1403, 1410, 1483, 1486, 1493, 1495, 1502, 1533, 1632, 1654, 2173, 2292, 3001, 3016, 3020, 3030, 3038, 3053, 3058, 3068, 3084, 3087, 3103, 3167, 3169, 3186, 3195, 3207, 3461
Zero-point energy: 7.814 eV
Entropy at 298.15 K (vibrations below 60 cm^-1 counted as 60): 519.8 J/(mol K)
Rotational constants (GHz): 1.076, 0.225, 0.215